# Isomers (calculated, isolated molecules, 298.15 K)

## C10H11NO5S (±0.012 eV)

isomer: ΔH relative to the lowest isomer listed (eV)
C[S@@](=O)[C@@H](O)C(=O)Cc1ccc([N+](=O)[O-])cc1: 0.000
C[S@@](=O)[C@H](O)C(=O)Cc1ccc([N+](=O)[O-])cc1: 0.010

## C14H16ClN3O5S (±0.04 eV)

NC(=O)[C@@H]1CC[C@H](N(/C=N/OC=O)C(=O)c2csc(CCCl)c2)O1: 0.000
C#C[C@@]1(Cl)CC[C@](C)(C(=C)C(=O)O)C[C@@H](S(=O)(=O)c2nnno2)C1: 3.651

## C7H12O (±0.008 eV)

CC(C)(C)/C=C/C=O: 0.000
CC(C)(C)/C=C\C=O: 0.265

## C5H11NO2 (±0.016 eV)

N[C@@H](C=O)CCCO: 0.000
CO[C@@H]1CCOCN1: 0.366
OCCN1CCCO1: 1.611
CC(C)(C)C[N+](=O)[O-]: 1.828